Reaction thermochemistry (calculated, gas phase, 298.15 K, ±0.6 kcal/mol)

reaction: type; ΔH (kcal/mol)
- O=C1CC(C(F)(F)F)CO1 + ClCl ⇌ O=C1CC(Cl)(C(F)(F)F)CO1 + Cl: chlorination of a saturated carbon; -25.1
- O=C1CC(C(F)(F)F)CO1 + ClCl ⇌ O=C1OCC(C(F)(F)F)C1Cl + Cl: chlorination of a saturated carbon; -23.6
- O=C1CC(C(F)(F)F)CO1 + C ⇌ CC1COC(=O)C1 + FC(F)F: exchange of groups with methane; 6.6
- O=C1CC(C(F)F)CO1 + ClCl ⇌ O=C1CC(Cl)(C(F)F)CO1 + Cl: chlorination of a saturated carbon; -27.2
- O=C1CC(C(F)F)CO1 + C ⇌ CC1COC(=O)C1 + FCF: exchange of groups with methane; 7.2
- O=C1CC(C(F)F)CO1 + ClCl ⇌ O=C1OCC(C(F)F)C1Cl + Cl: chlorination of a saturated carbon; -24.5
- O=C1CC(C2CC2)CO1 + ClCl ⇌ O=C1OCC(C2CC2)C1Cl + Cl: chlorination of a saturated carbon; -26.0
- O=C1CC(C2CC2)CO1 + [H][H] ⇌ CCCC1COC(=O)C1: opening of the three-membered ring with hydrogen; -36.1
- O=C1CC(C2CC2)CO1 + [H][H] ⇌ CC(C)C1COC(=O)C1: opening of the three-membered ring with hydrogen; -37.8
- O=C1CC(C2CC2)CO1 + ClCl ⇌ O=C1CC(C2CC2)C(Cl)O1 + Cl: chlorination of a saturated carbon; -31.9
- O=C1CC(C2CCC2)CO1 + ClCl ⇌ O=C1CC(C2(Cl)CCC2)CO1 + Cl: chlorination of a saturated carbon; -32.1
- O=C1CC(C2CCC2)CO1 + [H][H] ⇌ CCC(C)C1COC(=O)C1: opening of the four-membered ring with hydrogen; -34.5
- O=C1CC(C2CCC2)CO1 + ClCl ⇌ O=C1OCC(C2CCC2)C1Cl + Cl: chlorination of a saturated carbon; -26.1
- O=C1CC(C2CCC2)CO1 + [H][H] ⇌ CCCCC1COC(=O)C1: opening of the four-membered ring with hydrogen; -33.6
- O=C1CC(C2CO2)CO1 + O ⇌ O=C1CC(C(O)CO)CO1: opening of the epoxide with water; -22.7
- O=C1CC(C2CO2)CO1 + ClCl ⇌ O=C1CC(C2(Cl)CO2)CO1 + Cl: chlorination of a saturated carbon; -31.2
- O=C1CC(C2CO2)CO1 + ClCl ⇌ O=C1CC(Cl)(C2CO2)CO1 + Cl: chlorination of a saturated carbon; -29.7
- O=C1CC(CCO)CO1 + C ⇌ CC1COC(=O)C1 + CCO: exchange of groups with methane; 3.0
- O=C1CC(CCO)CO1 + C ⇌ CCC1COC(=O)C1 + CO: exchange of groups with methane; 6.0
- O=C1CC(CCO)CO1 + ClCl ⇌ O=C1CC(Cl)(CCO)CO1 + Cl: chlorination of a saturated carbon; -31.1
- O=C1CC(CCO)CO1 + ClCl ⇌ O=C1CC(CCO)C(Cl)O1 + Cl: chlorination of a saturated carbon; -31.4
- O=C1CC(CCO)CO1 ⇌ O=CCC1COC(=O)C1 + [H][H]: loss of hydrogen from the alcohol; 17.1
- O=C1CC(CCO)CO1 ⇌ C=CC1COC(=O)C1 + O: loss of water; 8.9